Calculated bond strengths of CS(=O)(=O)c1cccc(OC[N+](=O)[O-])c1 (isolated molecules, 298.15 K, machine-learned potential, ±0.03 eV):

| bond | radicals formed | bond dissociation enthalpy (eV) |
| --- | --- | --- |
| C-N | [CH2]Oc1cccc(S(C)(=O)=O)c1 + O=[N+][O-] | 2.496 |
| C-O | CS(=O)(=O)c1cccc([O])c1 + [CH2][N+](=O)[O-] | 2.940 |
| C-S | [CH3] + O=[N+]([O-])COc1cccc([S](=O)=O)c1 | 3.151 |
| C-S | C[S](=O)=O + O=[N+]([O-])COc1c[c]ccc1 | 3.605 |
| C-H | CS(=O)(=O)c1cccc(O[CH][N+](=O)[O-])c1 + [H] | 4.154 |
| C-O | CS(=O)(=O)c1c[c]ccc1 + [O]C[N+](=O)[O-] | 4.405 |
| C-H | [CH2]S(=O)(=O)c1cccc(OC[N+](=O)[O-])c1 + [H] | 4.531 |
| C-H | CS(=O)(=O)c1c[c]cc(OC[N+](=O)[O-])c1 + [H] | 4.923 |
| C-H | CS(=O)(=O)c1cc[c]c(OC[N+](=O)[O-])c1 + [H] | 4.927 |
| C-H | CS(=O)(=O)c1[c]c(OC[N+](=O)[O-])ccc1 + [H] | 4.952 |
| C-H | CS(=O)(=O)c1[c]ccc(OC[N+](=O)[O-])c1 + [H] | 5.018 |